Calculated geometry (gas phase, Å, at the energy minimum)

7
CH3FN2
H 0.096 1.472 -0.352
H -1.538 -0.206 -0.041
C -0.654 -0.761 0.255
N 0.549 -0.436 0.111
N 0.794 0.765 -0.552
H 1.695 1.096 -0.246
F -0.942 -1.930 0.825
SMILES: N/N=C/F

7
CH3FN2
H -1.936 0.205 0.546
C 0.855 -0.475 -0.460
F 1.509 0.670 -0.174
N -0.328 -0.690 -0.099
H 1.440 -1.178 -1.026
H -0.598 1.203 0.526
N -0.942 0.265 0.688
SMILES: N/N=C\F

8
CH4N2O
H 1.419 1.494 -0.484
H -0.653 -0.788 -1.174
H -0.012 2.108 -0.119
H -0.365 -1.719 1.462
N 0.214 0.229 0.423
C -0.363 -0.754 -0.131
O -0.667 -1.862 0.557
N 0.427 1.293 -0.535
SMILES: N/N=C/O

8
CH4N2O
H 0.100 1.361 0.290
H -1.531 -0.625 0.892
H -1.754 -0.316 -0.668
N -1.120 -0.139 0.103
O 1.052 1.195 0.143
C 1.090 -0.101 -0.163
H 2.076 -0.485 -0.376
N 0.087 -0.890 -0.221
SMILES: N/N=C\O

11
C2H3F3N2O
N 0.178 0.154 -0.908
F 0.271 1.465 1.595
N 0.004 0.040 -2.284
C -0.555 -0.569 -0.186
H -1.337 -1.245 -0.515
H -0.962 -0.130 -2.542
F 1.715 -0.122 1.447
H 0.311 0.905 -2.700
F 0.349 -0.063 3.102
O -0.449 -0.609 1.184
C 0.475 0.172 1.806
SMILES: N/N=C/OC(F)(F)F

8
CH4N2S
H -0.055 1.485 -1.201
N -0.360 0.256 0.365
H -0.877 2.119 0.085
C 0.332 -0.672 -0.161
N -0.742 1.295 -0.480
H 0.215 -1.726 1.862
S 0.822 -2.097 0.729
H 0.665 -0.659 -1.199
SMILES: N/N=C/S